## Computed bond dissociation enthalpies of CC(=O)OCC(=O)NCC=O (gas phase, 298.15 K, machine-learned potential, ±0.5 kcal/mol)

bond: radicals formed; bond dissociation enthalpy (kcal/mol)
- N-H: CC(=O)OCC(=O)[N]CC=O + [H]; 110.3
- C-N: CC(=O)OC[C]=O + [NH]CC=O; 99.0
- C-O: C[C]=O + [O]CC(=O)NCC=O; 98.7
- C-H: [CH2]C(=O)OCC(=O)NCC=O + [H]; 98.6
- C-C: [CH3] + O=[C]OCC(=O)NCC=O; 95.4
- C-H: CC(=O)O[CH]C(=O)NCC=O + [H]; 92.7
- C-H: CC(=O)OCC(=O)NC[C]=O + [H]; 91.0
- C-N: CC(=O)OCC([NH])=O + [CH2]C=O; 90.9
- C-C: [CH2]OC(C)=O + O=[C]NCC=O; 87.2
- C-O: CC([O])=O + [CH2]C(=O)NCC=O; 84.1
- C-H: CC(=O)OCC(=O)N[CH]C=O + [H]; 80.5
- C-C: [CH2]NC(=O)COC(C)=O + [CH]=O; 77.6